## Bond lengths and angles (computed, isolated molecules, atoms numbered as in the SMILES, hydrogens last)

### O/C=C(/CO)C1CC1

| bond | length (Å) |
| --- | --- |
| O1-C2 | 1.356 |
| C2=C3 | 1.339 |
| C3-C4 | 1.495 |
| C4-O5 | 1.426 |
| C3-C6 | 1.488 |
| C6-C7 | 1.501 |
| C7-C8 | 1.501 |
| C8-C6 | 1.516 |

| angle | value (degrees) |
| --- | --- |
| O1-C2-C3 | 125.9 |
| C2-C3-C4 | 119.4 |
| C2-C3-C6 | 122.0 |
| C4-C3-C6 | 118.5 |
| C3-C4-O5 | 112.3 |
| C3-C6-C7 | 119.1 |
| C3-C6-C8 | 120.3 |
| C7-C6-C8 | 59.7 |
| C6-C7-C8 | 60.7 |
| C7-C8-C6 | 59.7 |

### O/C=C(\CO)C1CC1

| bond | length (Å) |
| --- | --- |
| O1-C2 | 1.356 |
| C2=C3 | 1.340 |
| C3-C4 | 1.506 |
| C4-O5 | 1.432 |
| C3-C6 | 1.484 |
| C6-C7 | 1.512 |
| C7-C8 | 1.503 |
| C8-C6 | 1.500 |

| angle | value (degrees) |
| --- | --- |
| O1-C2-C3 | 126.4 |
| C2-C3-C4 | 122.3 |
| C2-C3-C6 | 121.9 |
| C4-C3-C6 | 115.8 |
| C3-C4-O5 | 113.8 |
| C3-C6-C7 | 119.5 |
| C3-C6-C8 | 121.8 |
| C7-C6-C8 | 59.9 |
| C6-C7-C8 | 59.7 |
| C7-C8-C6 | 60.4 |

### O/C=C(\F)C1CC1

| bond | length (Å) |
| --- | --- |
| O1-C2 | 1.358 |
| C2=C3 | 1.331 |
| C3-F4 | 1.367 |
| C3-C5 | 1.463 |
| C5-C6 | 1.509 |
| C6-C7 | 1.500 |
| C7-C5 | 1.503 |

| angle | value (degrees) |
| --- | --- |
| O1-C2-C3 | 124.4 |
| C2-C3-F4 | 116.5 |
| C2-C3-C5 | 129.0 |
| F4-C3-C5 | 114.4 |
| C3-C5-C6 | 118.9 |
| C3-C5-C7 | 119.7 |
| C6-C5-C7 | 59.7 |
| C5-C6-C7 | 59.9 |
| C6-C7-C5 | 60.3 |

### O/C=C(/O)C1CC1

| bond | length (Å) |
| --- | --- |
| O1-C2 | 1.367 |
| C2=C3 | 1.335 |
| C3-O4 | 1.383 |
| C3-C5 | 1.478 |
| C5-C6 | 1.509 |
| C6-C7 | 1.499 |
| C7-C5 | 1.511 |

| angle | value (degrees) |
| --- | --- |
| O1-C2-C3 | 125.4 |
| C2-C3-O4 | 117.9 |
| C2-C3-C5 | 125.4 |
| O4-C3-C5 | 116.6 |
| C3-C5-C6 | 120.2 |
| C3-C5-C7 | 117.7 |
| C6-C5-C7 | 59.5 |
| C5-C6-C7 | 60.3 |
| C6-C7-C5 | 60.2 |

### O/C=C(\O)C1CC1

| bond | length (Å) |
| --- | --- |
| O1-C2 | 1.362 |
| C2=C3 | 1.333 |
| C3-O4 | 1.386 |
| C3-C5 | 1.471 |
| C5-C6 | 1.515 |
| C6-C7 | 1.501 |
| C7-C5 | 1.499 |

| angle | value (degrees) |
| --- | --- |
| O1-C2-C3 | 123.3 |
| C2-C3-O4 | 116.6 |
| C2-C3-C5 | 126.3 |
| O4-C3-C5 | 117.0 |
| C3-C5-C6 | 118.7 |
| C3-C5-C7 | 120.5 |
| C6-C5-C7 | 59.8 |
| C5-C6-C7 | 59.6 |
| C6-C7-C5 | 60.7 |

### O/C=C(/Oc1ccccc1)C1CC1

| bond | length (Å) |
| --- | --- |
| O1-C2 | 1.360 |
| C2=C3 | 1.335 |
| C3-O4 | 1.389 |
| O4-C5 | 1.372 |
| C5:C6 | 1.390 |
| C6:C7 | 1.393 |
| C7:C8 | 1.388 |
| C8:C9 | 1.393 |
| C9:C10 | 1.387 |
| C3-C11 | 1.482 |
| C11-C12 | 1.501 |
| C12-C13 | 1.499 |
| C10:C5 | 1.392 |
| C13-C11 | 1.519 |

| angle | value (degrees) |
| --- | --- |
| O1-C2-C3 | 124.5 |
| C2-C3-O4 | 117.5 |
| C2-C3-C11 | 124.3 |
| O4-C3-C11 | 118.0 |
| C3-O4-C5 | 116.6 |
| O4-C5-C6 | 123.2 |
| O4-C5-C10 | 116.3 |
| C6-C5-C10 | 120.5 |
| C5-C6-C7 | 119.2 |
| C6-C7-C8 | 120.7 |
| C7-C8-C9 | 119.4 |
| C8-C9-C10 | 120.5 |
| C9-C10-C5 | 119.6 |
| C3-C11-C12 | 118.1 |